Enthalpies of isomers, calculated (isolated molecules, 298.15 K)

C2H6N2 (±0.9 kJ/mol):

isomer,ΔH relative to the lowest isomer listed (kJ/mol)
NN1CC1,227
C/N=N/C,150
N[C@H]1CN1,131
C=NCN,94
C/N=C/N,43
CC(=N)N,0

C5H9N3O (±1.7 kJ/mol):

isomer,ΔH relative to the lowest isomer listed (kJ/mol)
CC(=O)CN1CCN=N1,217
CC(=O)C[C@H]1CN=NN1,188
CC[C@H](C)C(=O)N=[N+]=[N-],166
CC(=O)N[C@H]1CCN=N1,115
CC(=O)[C@](N)(C#N)CN,83
NC/C=C/C=N/C(N)=O,72
CC(=O)N[C@](C)(N)C#N,25
N#CCC[C@H](N)C(N)=O,0

C14H20N2S (±1.1 kJ/mol):

isomer,ΔH relative to the lowest isomer listed (kJ/mol)
C(=C/[C@H]1SCC[C@H]2CCCC[C@H]21)/c1c[nH]cn1,39
C(=C\[C@H]1SCC[C@H]2CCCC[C@H]21)/c1c[nH]cn1,11
C(=C/[C@H]1SCC[C@@H]2CCCC[C@H]21)/c1c[nH]cn1,8
C(=C\[C@H]1SCC[C@H]2CCCC[C@@H]21)/c1c[nH]cn1,0

C7H11N (±1.5 kJ/mol):

isomer,ΔH relative to the lowest isomer listed (kJ/mol)
C=C/C=C/NCC=C,112
CC(C)/C=C/CC#N,0

C14H17N3O5 (±1.3 kJ/mol):

isomer,ΔH relative to the lowest isomer listed (kJ/mol)
O=C(Cc1ccc([N+](=O)[O-])cc1)O[C@]12NCC[C@@H]1COCN2,19
O=C(Cc1ccc([N+](=O)[O-])cc1)O[C@]12NCC[C@H]1COCN2,0

C7H9NOS (±1.9 kJ/mol):

isomer,ΔH relative to the lowest isomer listed (kJ/mol)
COc1cccnc1SC,86
CC(=O)c1ccc(CN)s1,44
CSc1ccc(C(C)=O)[nH]1,27
CC(=O)Nc1ccc(C)s1,0

C11H12O3 (±1 kJ/mol):

isomer,ΔH relative to the lowest isomer listed (kJ/mol)
O=C1O[C@H](c2ccccc2)C[C@H]1CO,1
O=C1O[C@H](c2ccccc2)C[C@@H]1CO,0

C10H17O2P (±1 kJ/mol):

isomer,ΔH relative to the lowest isomer listed (kJ/mol)
CP(C)[C@H]1COC(=O)[C@H]1C1CCC1,1
CP(C)[C@H]1COC(=O)[C@@H]1C1CCC1,0